## Reaction energies, calculated (gas phase, 298.15 K, from a machine-learned potential, ±3 kJ/mol)

| reaction | type | heat of reaction (kJ/mol) |
| --- | --- | --- |
| CC(C(=O)O)N(C)C + chlorine, ClCl = CN(C)C(C)(Cl)C(=O)O + hydrogen chloride, Cl | chlorination of a saturated carbon | -127 |
| CC(C(=O)O)N(C)C + methylamine, CN = CNC(=O)C(C)N(C)C + water, O | condensation of the acid with methylamine | -34 |
| CC(C(=O)O)N(C)C + methane, C = CC(C)N(C)C + formic acid, O=CO | exchange of groups with methane | 42 |
| CC(C(=O)O)N(C)C = CCN(C)C + carbon dioxide, O=C=O | loss of carbon dioxide | -24 |
| CC(C(=O)O)N(C)C + chlorine, ClCl = CC(C(=O)O)N(C)CCl + hydrogen chloride, Cl | chlorination of a saturated carbon | -132 |
| CC(C(=O)O)N(C)C + methanol, CO = COC(=O)C(C)N(C)C + water, O | esterification with methanol | -15 |